**Conformers (calculated, isolated molecules, atoms numbered as in the SMILES, hydrogens last, ±0.1 kcal/mol)**

CS[C@@H]1C(=O)NC(=O)[C@@H]1c1ccc(F)cc1

conformer: shape, relative energy (kcal/mol)
1: C1-S2-C3-C4 -66°; C7-C9-C10-C11 151°, 0.00
2: C1-S2-C3-C4 -74°; C7-C9-C10-C11 126°, 1.09
3: C1-S2-C3-C4 52°; C7-C9-C10-C11 -13°, 1.83
4: C1-S2-C3-C4 -177°; C7-C9-C10-C11 114°, 2.41

FC(F)c1cccc2cncnc12

1: F1-C2-C4-C5 -24°, 0.00
2: F1-C2-C4-C5 120°, 3.15

O=C(O)C[C@@H](O)/C=C/C(=O)CO

1: O1-C2-O3-H13 1°; O1-C2-C4-C5 27°; C2-C4-C5-O6 -61°; C4-C5-O6-H17 52°; C4-C5-C7-C8 -128°; hydrogen bond O6-H···O1 2.00 Å; hydrogen bond O12-H···O10 2.02 Å, 0.00
2: O1-C2-O3-H13 1°; O1-C2-C4-C5 27°; C2-C4-C5-O6 -61°; C4-C5-O6-H17 53°; C4-C5-C7-C8 -128°; hydrogen bond O6-H···O1 2.01 Å; hydrogen bond O12-H···O10 1.98 Å, 0.87
3: O1-C2-O3-H13 1°; O1-C2-C4-C5 18°; C2-C4-C5-O6 -60°; C4-C5-O6-H17 57°; C4-C5-C7-C8 116°; hydrogen bond O6-H···O1 2.06 Å; hydrogen bond O12-H···O10 2.02 Å, 1.49
4: O1-C2-O3-H13 0°; O1-C2-C4-C5 137°; C2-C4-C5-O6 73°; C4-C5-O6-H17 -56°; C4-C5-C7-C8 -121°; hydrogen bond O12-H···O10 2.02 Å, 1.79
5: O1-C2-O3-H13 0°; O1-C2-C4-C5 -2°; C2-C4-C5-O6 173°; C4-C5-O6-H17 -69°; C4-C5-C7-C8 -117°; hydrogen bond O12-H···O10 1.98 Å, 2.99

O=C(O)C[C@@H](O)/C=C\C(=O)CO

1: O1-C2-O3-H13 0°; O1-C2-C4-C5 -9°; C2-C4-C5-O6 61°; C4-C5-O6-H17 -63°; C4-C5-C7-C8 82°; hydrogen bond O6-H···O1 2.08 Å; hydrogen bond O12-H···O10 2.02 Å, 0.00
2: O1-C2-O3-H13 176°; O1-C2-C4-C5 -136°; C2-C4-C5-O6 -66°; C4-C5-O6-H17 -172°; C4-C5-C7-C8 178°; hydrogen bond O3-H···O6 1.80 Å; hydrogen bond O6-H···O10 1.86 Å; hydrogen bond O12-H···O10 2.04 Å, 2.26
3: O1-C2-O3-H13 0°; O1-C2-C4-C5 91°; C2-C4-C5-O6 178°; C4-C5-O6-H17 -167°; C4-C5-C7-C8 173°; hydrogen bond O6-H···O10 1.98 Å; hydrogen bond O12-H···O10 2.03 Å, 2.68
4: O1-C2-O3-H13 0°; O1-C2-C4-C5 162°; C2-C4-C5-O6 70°; C4-C5-O6-H17 -65°; C4-C5-C7-C8 81°; hydrogen bond O12-H···O10 2.02 Å, 2.76
5: O1-C2-O3-H13 0°; O1-C2-C4-C5 -31°; C2-C4-C5-O6 -63°; C4-C5-O6-H17 -171°; C4-C5-C7-C8 86°; hydrogen bond O12-H···O10 2.01 Å, 3.46

c1ccc(NC[C@@H]2N[C@@H]3CN[C@@H]3[C@H]2CCC[C@H]2CCO2)cc1

1: C3-C4-N5-C6 -148°; C4-N5-C6-C7 95°; N5-C6-C7-N8 -58°; C12-C13-C14-C15 -177°; C13-C14-C15-C16 59°, 0.00
2: C3-C4-N5-C6 134°; C4-N5-C6-C7 160°; N5-C6-C7-N8 177°; C12-C13-C14-C15 -67°; C13-C14-C15-C16 -66°; hydrogen bond N5-H···O20 2.03 Å, 0.16
3: C3-C4-N5-C6 -164°; C4-N5-C6-C7 178°; N5-C6-C7-N8 -172°; C12-C13-C14-C15 -170°; C13-C14-C15-C16 -173°, 0.72
4: C3-C4-N5-C6 -21°; C4-N5-C6-C7 -174°; N5-C6-C7-N8 56°; C12-C13-C14-C15 -179°; C13-C14-C15-C16 58°, 1.02
5: C3-C4-N5-C6 -29°; C4-N5-C6-C7 -61°; N5-C6-C7-N8 -54°; C12-C13-C14-C15 -72°; C13-C14-C15-C16 72°, 1.89

O=C(N[C@@H]1CCCN1)c1ccccn1

1: O1-C2-N3-C4 3°; C2-N3-C4-C5 -79°; O1-C2-C9-C10 0°, 0.00
2: O1-C2-N3-C4 5°; C2-N3-C4-C5 -66°; O1-C2-C9-C10 3°, 1.25
3: O1-C2-N3-C4 0°; C2-N3-C4-C5 -90°; O1-C2-C9-C10 -2°, 1.74
4: O1-C2-N3-C4 -9°; C2-N3-C4-C5 50°; O1-C2-C9-C10 -1°, 3.11
5: O1-C2-N3-C4 7°; C2-N3-C4-C5 -61°; O1-C2-C9-C10 3°, 3.56